Bonds broken and formed, computed (isolated molecules, 298.15 K, bond dissociation enthalpies in kJ/mol, ±3 kJ/mol):

CC(=O)Oc1nccc(C(F)(F)F)n1 + N -> CC(=O)Oc1nccc(N)n1 + FC(F)F; broken C-C in CC(=O)Oc1nccc(C(F)(F)F)n1 429, N-H in N 449; formed C-N in CC(=O)Oc1nccc(N)n1 456, C-H in FC(F)F 446; ΔH 878 - 902 = -24 kJ/mol